Molecules in contact (computed, isolated molecules, best geometry found, against the relaxed molecules far apart, machine-learned potential, ±0.4 kJ/mol)

| pair | energy gained on contact (kJ/mol) |
| --- | --- |
| water (O) with ethylene glycol (OCCO) | 29 |
| COCF with N-methylacetamide (CNC(C)=O) | 21 |
| CC[C@@H](Br)CO with tetrahydrofuran (C1CCOC1) | 29 |
| CO[SiH2]OCF with formaldehyde (C=O) | 14 |
| methanol (CO) with toluene (Cc1ccccc1) | 20 |
| C=C=COC with furan (c1ccoc1) | 13 |

13
O and OCCO, energy gained on contact 29 kJ/mol
O -1.35 1.93 0.72
H -2.18 2.23 1.11
H -1.53 1.03 0.41
O 1.16 -0.46 -1.53
C 1.14 -0.13 -0.15
C 0.08 -1.00 0.47
O -1.18 -0.75 -0.13
H 1.58 0.25 -2.02
H 0.89 0.92 0.00
H 2.11 -0.35 0.32
H -0.03 -0.78 1.53
H 0.35 -2.06 0.35
H -1.03 -0.81 -1.08

21
COCF and CNC(C)=O, energy gained on contact 21 kJ/mol
C -0.88 2.60 -0.73
O -0.93 1.23 -0.34
C -1.45 1.06 0.92
F -0.56 1.54 1.88
H -0.53 2.62 -1.75
H -1.87 3.05 -0.67
H -0.19 3.15 -0.10
H -1.56 -0.01 1.08
H -2.37 1.62 1.06
C 1.69 -1.16 1.57
N 1.47 -1.30 0.14
C 0.26 -1.66 -0.34
C 0.10 -1.62 -1.84
O -0.66 -2.01 0.40
H 1.28 -2.03 2.07
H 2.76 -1.11 1.76
H 1.21 -0.27 1.97
H 2.13 -0.89 -0.49
H -0.54 -0.78 -2.08
H -0.39 -2.53 -2.16
H 1.05 -1.51 -2.36